# Calculated enthalpies of isomers (isolated molecules, 298.15 K)

## C17H22N2 (±1.2 kJ/mol)

isomer: enthalpy above the lowest of these (kJ/mol)
C#C[C@@]1([C@H](C)c2ccccc2)C[C@@H]2NCC[C@@H]2CN1: 0
C#C[C@@]1([C@@H](C)c2ccccc2)C[C@@H]2NCC[C@@H]2CN1: 5
C#C[C@@]1([C@@H](C)c2ccccc2)C[C@H]2NCC[C@H]2CN1: 10
C#C[C@@]1([C@@H](C)c2ccccc2)C[C@H]2NCC[C@@H]2CN1: 37

## C6H8BFO3 (±0.9 kJ/mol)

C=C/C=C(\B(O)O)C(=O)CF: 0
C=C/C=C(/B(O)O)C(=O)CF: 9

## C9H21NSSi (±0.9 kJ/mol)

CS[C@@H]1CC[C@@H]([Si](C)(C)C)NC1: 0
CS[C@@H]1CC[C@H]([Si](C)(C)C)NC1: 3

## C6H6OS2 (±1.7 kJ/mol)

Oc1c(S)cccc1S: 0
CC(=O)c1ccc(S)s1: 26
C=C(S)c1cc(S)co1: 129

## C14H11N5O (±4 kJ/mol)

O=C(Nc1cccnc1)Nc1ccc2cncnc2c1: 0
O=C(Nc1cnc2ncc3ncccc3c2n1)C1CC1: 63

## C6H11NOS (±1.7 kJ/mol)

O=CN1CCC(S)CC1: 0
O=CC1CCN(S)CC1: 100
C=CN1CCO[C@@H](S)C1: 146
C=C[C@@H]1CN(S)CCO1: 183

## C8H8FNO2 (±2 kJ/mol)

O=C(O)c1cccc(NCF)c1: 0
CC(=O)Nc1ccc(F)c(O)c1: 24
O=C(CF)Nc1cccc(O)c1: 29
NC(=O)c1cccc(OCF)c1: 33
O=C(O)[C@@H](NF)c1ccccc1: 205
OCc1ccc(F)cc1/C=N/O: 231
C[C@@H](F)c1ccc([N+](=O)[O-])cc1: 307
O=[N+]([O-])c1ccc(CCF)cc1: 320

## C13H13F3O (±1.1 kJ/mol)

C=CO[C@@H](/C=C/C(F)(F)F)Cc1ccccc1: 0
C=CO[C@@H](/C=C\C(F)(F)F)Cc1ccccc1: 10